# Bonds broken and formed, computed (isolated molecules, 298.15 K, bond dissociation enthalpies in kJ/mol, ±2 kJ/mol)

CP(C)c1nnc[nH]1 + Cl → CP(C)c1nnc(Cl)[nH]1 + [H][H]: ΔH 76.1 kJ/mol
  broken: C-H in CP(C)c1nnc[nH]1 495.7, Cl-H in Cl 431.1
  formed: C-Cl in CP(C)c1nnc(Cl)[nH]1 415.3, H-H in [H][H] 435.4

CCc1nc(NC(C)=O)cs1 + CCl → C + CCc1nc(NC(C)=O)c(Cl)s1: ΔH 16.5 kJ/mol
  broken: H-C in CCc1nc(NC(C)=O)cs1 500.9, C-Cl in CCl 349.7
  formed: H-C in C 438.0, C-Cl in CCc1nc(NC(C)=O)c(Cl)s1 396.1